Reaction enthalpies from bond strengths, calculated (isolated molecules, 298.15 K, bond dissociation enthalpies in kcal/mol, machine-learned potential, ±0.5 kcal/mol):

CC(=O)Cn1ccc(=O)cc1 + S → O=c1ccn(S)cc1 + CC(C)=O; broken N-C in CC(=O)Cn1ccc(=O)cc1 68.1, S-H in S 90.9; formed N-S in O=c1ccn(S)cc1 51.9, C-H in CC(C)=O 96.4; ΔH 159.0 - 148.3 = 10.7 kcal/mol

CC(=O)Nn1ccc(=O)cc1 + S → O=c1ccn(S)cc1 + CC(N)=O; broken N-N in CC(=O)Nn1ccc(=O)cc1 60.5, S-H in S 90.9; formed N-S in O=c1ccn(S)cc1 51.9, N-H in CC(N)=O 111.6; ΔH 151.4 - 163.5 = -12.1 kcal/mol